## Calculated bond dissociation enthalpy by substituent (gas phase, 298.15 K, machine-learned potential, ±2 kJ/mol)

substituent,molecule,product,bond dissociation enthalpy (kJ/mol)
tert-butyl,CC(C)(C)C(N)Cc1ccccc1,CC(C)(C)C([NH])Cc1ccccc1 + [H],418
H,NCCc1ccccc1,[NH]CCc1ccccc1 + [H],420
hydroxymethyl,NC(CO)Cc1ccccc1,[NH]C(CO)Cc1ccccc1 + [H],422
fluoromethyl,NC(CF)Cc1ccccc1,[NH]C(CF)Cc1ccccc1 + [H],424
chloromethyl,NC(CCl)Cc1ccccc1,[NH]C(CCl)Cc1ccccc1 + [H],424
allyl,C=CCC(N)Cc1ccccc1,C=CCC([NH])Cc1ccccc1 + [H],425
methoxymethyl,COCC(N)Cc1ccccc1,COCC([NH])Cc1ccccc1 + [H],425
4-nitrophenyl,NC(Cc1ccccc1)c1ccc([N+](=O)[O-])cc1,[NH]C(Cc1ccccc1)c1ccc([N+](=O)[O-])cc1 + [H],425
4-cyanophenyl,N#Cc1ccc(C(N)Cc2ccccc2)cc1,N#Cc1ccc(C([NH])Cc2ccccc2)cc1 + [H],426
hydroxy,NC(O)Cc1ccccc1,[NH]C(O)Cc1ccccc1 + [H],426
cyano,N#CC(N)Cc1ccccc1,N#CC([NH])Cc1ccccc1 + [H],433